Deprotonation enthalpies of CCN1CCC(C(C)(C)C)CC1=O (computed, gas phase, 298.15 K, machine-learned potential, ±0.6 kcal/mol)

| ion formed | atom | deprotonation enthalpy (kcal/mol) |
| --- | --- | --- |
| CCN1CCC(C(C)(C)C)[CH-]C1=O | C | 373.7 |